## Proton affinities, computed (isolated molecules, 298.15 K, ±2 kJ/mol)

### CN(C)c1cccc(CCCN)c1

| ion formed | atom | proton affinity (kJ/mol) |
| --- | --- | --- |
| CN(C)c1cccc(CCC[NH3+])c1 | N | 975 |
| C[NH+](C)c1cccc(CCCN)c1 | N | 965 |

### CN(C)c1cccc(CCCO)c1

| ion formed | atom | proton affinity (kJ/mol) |
| --- | --- | --- |
| C[NH+](C)c1cccc(CCCO)c1 | N | 962 |
| CN(C)c1cccc(CCC[OH2+])c1 | O | 869 |

### CN(C)c1cccc(CCCc2ccccc2)c1

| ion formed | atom | proton affinity (kJ/mol) |
| --- | --- | --- |
| C[NH+](C)c1cccc(CCCc2ccccc2)c1 | N | 962 |

### CN(C)c1cccc(CCF)c1

| ion formed | atom | proton affinity (kJ/mol) |
| --- | --- | --- |
| C[NH+](C)c1cccc(CCF)c1 | N | 951 |